Calculated positions (Å) and forces (eV/Å, ±0.009), distorted molecules. Atoms in the order of the SMILES, hydrogens last

C=C[C@H](CCO)OC=N:

Energy above the relaxed shape: 0.333 eV

20
positions, forces
C -2.003 -0.570 -2.151 -0.273 0.607 1.629
C -0.708 -0.600 -1.856 0.025 -0.086 -0.474
C -0.094 -0.257 -0.544 0.662 -0.853 0.806
C -1.045 0.285 0.529 0.892 -0.076 -0.432
C -0.358 0.591 1.859 -0.753 -1.272 0.431
O 0.185 -0.629 2.431 -1.110 1.314 0.159
O 0.939 0.726 -0.855 0.627 -0.219 0.447
C 2.144 0.558 -0.243 -1.413 1.660 -1.889
N 2.372 -0.314 0.601 3.377 -1.365 2.636
H -2.406 -0.803 -3.091 -0.171 -0.393 -1.133
H -2.738 -0.264 -1.399 0.317 -0.123 -0.274
H 0.007 -0.900 -2.618 -0.057 0.047 0.075
H 0.436 -1.174 -0.146 -0.601 0.952 -0.387
H -1.813 -0.466 0.673 -0.154 -0.072 0.201
H -1.497 1.180 0.130 -0.290 0.378 -0.062
H 0.390 1.367 1.767 0.313 0.086 -0.099
H -1.129 0.960 2.553 0.369 -0.197 -0.124
H 1.009 -0.755 1.979 0.836 -0.248 -0.456
H 2.839 1.301 -0.606 0.104 0.189 -0.142
H 3.414 -0.216 0.945 -2.700 -0.330 -0.914

C=C(O)/C=C\C(N)=O:

Energy above the relaxed shape: 0.380 eV

15
positions, forces
C -1.347 -1.023 -2.385 0.008 0.022 -0.018
C -0.661 -0.290 -1.484 -0.007 -0.031 0.003
O -0.174 0.911 -1.829 -0.010 -0.014 -0.007
C -0.477 -0.852 -0.150 0.032 0.135 -0.093
C 0.138 -0.401 0.963 0.181 3.886 -5.076
C 0.851 0.873 1.174 -0.037 0.019 -0.180
N 1.356 1.027 2.420 -0.003 -0.027 0.052
O 1.005 1.752 0.330 0.023 0.047 0.017
H -1.507 -0.649 -3.384 -0.004 -0.003 -0.001
H -1.740 -1.989 -2.115 -0.005 -0.012 0.006
H 0.298 1.316 -1.069 0.009 0.010 0.019
H -0.936 -1.828 -0.056 -0.009 -0.028 0.015
H 0.112 -0.977 1.721 -0.182 -4.013 5.277
H 1.846 1.876 2.632 -0.005 -0.012 -0.007
H 1.240 0.331 3.130 0.006 0.021 -0.008

O=C/C=N/C(=O)Cc1ccc(C(F)(F)F)cc1:

Energy above the relaxed shape: 2.422 eV

25
positions, forces
O 0.526 1.608 3.926 -1.456 0.015 0.285
C 1.373 1.214 3.181 4.319 4.682 3.141
C 1.357 0.138 2.361 -0.849 -5.487 -5.003
N 2.378 -0.156 1.600 -0.268 -1.145 1.145
C 2.370 -1.375 0.763 -1.516 -0.670 0.836
O 2.473 -2.549 1.105 0.227 2.357 0.464
C 2.118 -1.001 -0.642 0.508 0.763 -2.579
C 0.648 -0.520 -0.977 6.966 2.797 1.755
C 0.494 0.842 -1.089 -3.725 0.834 -0.194
C -0.853 1.294 -1.173 1.032 0.429 -0.759
C -1.927 0.427 -1.210 1.058 -4.185 0.513
C -3.316 0.825 -1.274 -1.720 1.528 -1.170
F -3.440 2.071 -1.903 -0.287 -1.928 0.829
F -3.830 0.957 -0.037 -0.230 -0.132 -0.894
F -4.071 -0.103 -1.981 0.772 1.654 1.142
C -1.724 -1.010 -1.042 7.163 5.789 0.439
C -0.306 -1.375 -0.822 -6.621 -5.176 -0.875
H 2.460 1.690 3.248 -1.730 -0.501 -0.359
H 0.413 -0.453 2.263 0.665 0.322 0.385
H 2.289 -1.855 -1.303 0.184 -0.170 0.421
H 2.930 -0.256 -0.924 -1.319 -0.454 0.175
H 1.222 1.613 -1.059 0.961 -0.012 -0.089
H -1.053 2.338 -1.368 0.033 0.077 0.297
H -2.393 -1.714 -1.031 -3.954 -3.447 0.020
H -0.095 -2.508 -0.727 -0.215 2.063 0.076

[N-]=[N+]=N/C=C\c1ccco1:

Energy above the relaxed shape: 0.785 eV

15
positions, forces
N -1.628 3.772 2.124 0.885 -2.363 -1.411
N -1.311 2.820 1.543 -0.218 0.346 0.188
N -0.828 1.782 0.978 1.773 3.236 3.026
C -1.596 1.103 0.141 -4.530 0.132 -1.305
C -1.317 -0.005 -0.511 4.723 -0.758 0.891
C 0.078 -0.641 -0.459 -2.922 2.294 0.822
C 1.233 -0.329 0.211 -0.659 -2.348 -1.314
C 2.143 -1.415 -0.101 -1.728 0.749 -1.310
C 1.468 -2.165 -1.046 -0.193 0.987 1.975
O 0.152 -1.742 -1.178 2.086 -1.116 -0.829
H -2.644 1.456 0.021 0.751 -0.055 0.093
H -2.030 -0.427 -1.124 -1.232 -0.903 -1.126
H 1.299 0.471 0.853 0.479 1.428 1.230
H 3.133 -1.517 0.271 0.474 -0.247 -0.066
H 1.714 -3.047 -1.525 0.310 -1.382 -0.865

CC(C)(C)/C=C/C(C=O)C=O:

Energy above the relaxed shape: 8.251 eV

25
positions, forces
C -0.929 -0.923 1.982 1.560 -0.398 3.832
C -0.905 0.328 1.040 7.645 -2.382 2.572
C -2.223 0.477 0.793 -2.472 2.967 -10.576
C -0.315 1.658 1.696 4.975 -4.576 -2.634
C 0.059 -0.224 -0.097 -4.180 1.542 -1.135
C 1.016 0.586 -0.663 -5.025 -11.867 -8.953
C 1.681 -0.003 -1.945 0.013 -2.934 1.051
C 0.732 -0.889 -2.933 -1.933 5.998 1.205
O 0.766 -1.960 -3.373 1.818 -4.204 -0.393
C 2.880 -1.062 -1.521 -24.948 -0.482 0.986
O 3.901 -0.946 -1.502 25.654 3.533 -1.071
H 0.135 -1.122 2.394 -1.342 -0.200 -1.105
H -1.396 -0.638 3.074 0.192 -0.839 -2.778
H -1.376 -1.902 1.493 0.793 2.232 1.114
H -2.309 1.375 -0.039 0.182 -1.077 1.595
H -2.714 -0.166 0.093 -0.130 -1.600 0.170
H -2.872 0.811 1.409 -3.812 1.710 5.157
H -0.863 1.725 2.499 -2.818 1.218 4.472
H -0.400 2.483 1.008 0.403 0.217 -0.020
H 0.836 1.304 2.111 -2.995 1.641 -1.372
H -0.615 -1.028 -0.585 1.970 0.831 0.104
H 1.288 1.118 -0.009 4.955 8.704 7.747
H 2.079 0.736 -2.543 0.889 1.711 -1.459
H -0.125 -0.289 -3.362 0.414 0.475 0.723
H 2.430 -1.791 -0.911 -1.810 -2.215 0.767

CS[C@H]1C(=O)OC[C@@H]1Br:

Energy above the relaxed shape: 3.497 eV

16
positions, forces
C 1.664 0.991 -1.770 1.162 -2.219 0.261
S 1.337 -0.608 -0.703 0.951 1.671 -1.513
C 0.301 0.147 0.565 0.681 0.017 -1.116
C -0.928 0.702 -0.237 9.943 3.711 4.127
O -1.123 1.801 -0.489 1.152 8.168 -3.409
O -1.863 0.043 -0.117 -10.609 -13.242 2.766
C -1.473 -1.261 0.650 -4.834 -3.620 -4.559
C -0.334 -1.041 1.379 3.822 5.204 2.158
Br -0.631 -0.345 3.188 -0.273 -0.067 0.158
H 0.814 1.412 -2.201 -1.829 0.304 -0.293
H 2.227 1.787 -1.328 0.294 0.017 0.997
H 2.262 0.616 -2.594 0.144 -0.256 0.006
H 0.951 0.915 1.057 -1.187 -0.708 -0.034
H -2.341 -1.700 1.238 0.768 1.091 -1.097
H -1.165 -2.072 -0.182 -1.015 1.848 1.479
H 0.405 -1.749 1.525 0.828 -1.921 0.068